Isomers (calculated, gas phase, 298.15 K, ±0.4 kcal/mol)

**C4H7NO5**

isomer: ΔH relative to the lowest isomer listed (kcal/mol)
O=C(O)CN[C@@H](O)C(=O)O: 0.0
NC(=O)COC(=O)C(O)O: 4.2
COC(=O)N(OC)C(=O)O: 41.9
O=C(O)[C@@H](CO)C[N+](=O)[O-]: 70.1
CC(=O)C(O)(O)C[N+](=O)[O-]: 77.8
CCOC(=O)[C@@H](O)[N+](=O)[O-]: 79.0
O=C(CCO)OC[N+](=O)[O-]: 79.8
O=C(C[N+](=O)[O-])OCCO: 84.0
COCOC(=O)CON=O: 91.2
COCC(=O)OC[N+](=O)[O-]: 94.2
CC(=O)O[C@@H](C)O[N+](=O)[O-]: 96.3
COC(=O)CCO[N+](=O)[O-]: 105.3

**C9H11F2N3O4S2**

C[C@@H](F)[C@@H](S)[C@@H](S)OC(=O)c1nn(C)c([N+](=O)[O-])c1F: 0.0
C[C@@H](F)[C@H](S)[C@H](S)OC(=O)c1nn(C)c([N+](=O)[O-])c1F: 1.6
C[C@@H](F)[C@@H](S)[C@H](S)OC(=O)c1nn(C)c([N+](=O)[O-])c1F: 3.1
C[C@@H](F)[C@H](S)[C@@H](S)OC(=O)c1nn(C)c([N+](=O)[O-])c1F: 3.3